Enthalpies of isomers, calculated (isolated molecules, 298.15 K, ±0.6 kcal/mol)

**C8H9NO3**

{"isomer": "Nc1ccc(COC(=O)O)cc1", "delta_h_relative_to_the_lowest_isomer_listed_kcal_per_mol": 0.0}
{"isomer": "O=[N+]([O-])c1ccc(CCO)cc1", "delta_h_relative_to_the_lowest_isomer_listed_kcal_per_mol": 80.2}
{"isomer": "O=N[C@@H](O)COc1ccccc1", "delta_h_relative_to_the_lowest_isomer_listed_kcal_per_mol": 80.3}
{"isomer": "CC(=O)[C@@H](Cc1ccco1)N=O", "delta_h_relative_to_the_lowest_isomer_listed_kcal_per_mol": 86.7}
{"isomer": "O=[N+]([O-])CCOc1ccccc1", "delta_h_relative_to_the_lowest_isomer_listed_kcal_per_mol": 87.6}
{"isomer": "C[C@@H](O[N+](=O)[O-])c1ccccc1", "delta_h_relative_to_the_lowest_isomer_listed_kcal_per_mol": 102.7}

**C9H7ClN2O**

{"isomer": "NC(=O)c1cc2cccc(Cl)c2[nH]1", "delta_h_relative_to_the_lowest_isomer_listed_kcal_per_mol": 0.0}
{"isomer": "NC(=O)c1cccc2cc(Cl)[nH]c12", "delta_h_relative_to_the_lowest_isomer_listed_kcal_per_mol": 0.9}
{"isomer": "NC(=O)c1c[nH]c2cc(Cl)ccc12", "delta_h_relative_to_the_lowest_isomer_listed_kcal_per_mol": 3.0}
{"isomer": "NC(=O)c1ccc2c(Cl)c[nH]c2c1", "delta_h_relative_to_the_lowest_isomer_listed_kcal_per_mol": 5.6}
{"isomer": "CC(=O)c1nc2ccc(Cl)cc2[nH]1", "delta_h_relative_to_the_lowest_isomer_listed_kcal_per_mol": 9.5}
{"isomer": "CC(=O)c1ccc2nc(Cl)[nH]c2c1", "delta_h_relative_to_the_lowest_isomer_listed_kcal_per_mol": 13.6}
{"isomer": "N#CCC(=O)Nc1cccc(Cl)c1", "delta_h_relative_to_the_lowest_isomer_listed_kcal_per_mol": 18.3}
{"isomer": "Oc1cc(-c2ccc(Cl)cc2)n[nH]1", "delta_h_relative_to_the_lowest_isomer_listed_kcal_per_mol": 32.9}
{"isomer": "Clc1cc(Oc2ccccc2)n[nH]1", "delta_h_relative_to_the_lowest_isomer_listed_kcal_per_mol": 48.6}
{"isomer": "ClCc1cc(-c2ccncc2)on1", "delta_h_relative_to_the_lowest_isomer_listed_kcal_per_mol": 57.2}
{"isomer": "ClCc1cc(-c2ccncc2)no1", "delta_h_relative_to_the_lowest_isomer_listed_kcal_per_mol": 58.5}
{"isomer": "COc1cccc2nncc(Cl)c12", "delta_h_relative_to_the_lowest_isomer_listed_kcal_per_mol": 59.4}